Bond strengths (computed, isolated molecules, 298.15 K, ±0.5 kcal/mol)

O=C(O)c1cnoc1

bond  radicals formed        bond dissociation enthalpy (kcal/mol)
C-H   O=C(O)c1[c]onc1 + [H]  119.4
C-H   O=C(O)c1[c]noc1 + [H]  118.4
C-C   O=[C]O + [c]1cnoc1     114.0
O-H   [O]C(=O)c1cnoc1 + [H]  111.3
C-O   O=[C]c1cnoc1 + [OH]    109.7

C1OCC2CCC2S1

bond  radicals formed        bond dissociation enthalpy (kcal/mol)
C-H   [CH]1CC2SCOCC12 + [H]  102.1
C-H   [CH]1CC2COCSC12 + [H]  100.9
C-H   C1OC[C]2CCC2S1 + [H]   98.2
C-H   C1OCC2CC[C]2S1 + [H]   95.3
C-H   [CH]1OCSC2CCC12 + [H]  94.8
C-H   [CH]1OCC2CCC2S1 + [H]  91.5